Reaction energies (computed, gas phase, 298.15 K, from a machine-learned potential, ±0.6 kcal/mol)

{"reaction": "COC1CC2CCCC21 + ClCl → COC1CC2C(Cl)CCC12 + Cl", "reaction_enthalpy_kcal_per_mol": -31.9}
{"reaction": "COC1CC2CCCC21 + [H][H] → COCCC1CCCC1", "reaction_enthalpy_kcal_per_mol": -27.7}
{"reaction": "COC1CC2CCCC21 + [H][H] → COC(C)C1CCCC1", "reaction_enthalpy_kcal_per_mol": -30.4}
{"reaction": "COC1CC2CCCC21 + ClCl → COC1CC2(Cl)CCCC12 + Cl", "reaction_enthalpy_kcal_per_mol": -33.0}
{"reaction": "COC1CCC(F)CN1 + ClCl → COC1NCC(F)CC1Cl + Cl", "reaction_enthalpy_kcal_per_mol": -30.5}
{"reaction": "COC1CCC(F)CN1 + ClCl → COC1(Cl)CCC(F)CN1 + Cl", "reaction_enthalpy_kcal_per_mol": -37.1}
{"reaction": "COC1CCC(NO)C1 + ClCl → COC1CCC(NO)C1Cl + Cl", "reaction_enthalpy_kcal_per_mol": -30.2}
{"reaction": "COC1CCC(NO)C1 + ClCl → COC1CCC(Cl)(NO)C1 + Cl", "reaction_enthalpy_kcal_per_mol": -32.9}